Electron affinities of radicals (computed, gas phase, 298.15 K, ±0.5 kcal/mol)

radical: anion; electron affinity (kcal/mol)
- [C]#CC(=O)CCOC: [C-]#CC(=O)CCOC; 86.4
- C#CC(=O)[CH]COC: C#CC(=O)[CH-]COC; 55.1
- C=C[CH]C(=O)CP(C)C: C=C[CH-]C(=O)CP(C)C; 46.5
- C=CCC(=O)[CH]P(C)C: C=CCC(=O)[CH-]P(C)C; 50.9
- CN1CC(Oc2cncc3ccccc23)CC[C]1C#N: CN1CC(Oc2cncc3ccccc23)CC[C-]1C#N; 28.5